# Computed conformers (isolated molecules, atoms numbered as in the SMILES, hydrogens last, machine-learned potential, ±0.004 eV)

## C[C@@H](CNC(=O)[C@H]1CCCNC1)[C@H]1Cc2ccc(Cl)cc2S[C@@H]1C

| conformer | shape | relative energy (eV) |
| --- | --- | --- |
| 1 | C1-C2-C3-N4 58°; C2-C3-N4-C5 107°; C3-N4-C5-O6 3°; N4-C5-C7-C8 74°; C1-C2-C13-C14 46°; C5 on C7 axial | 0.000 |
| 2 | C1-C2-C3-N4 71°; C2-C3-N4-C5 -101°; C3-N4-C5-O6 2°; N4-C5-C7-C8 -84°; C1-C2-C13-C14 178°; C5 on C7 equatorial | 0.034 |
| 3 | C1-C2-C3-N4 67°; C2-C3-N4-C5 103°; C3-N4-C5-O6 7°; N4-C5-C7-C8 96°; C1-C2-C13-C14 20°; C5 on C7 equatorial | 0.087 |
| 4 | C1-C2-C3-N4 68°; C2-C3-N4-C5 -99°; C3-N4-C5-O6 4°; N4-C5-C7-C8 101°; C1-C2-C13-C14 -39°; C5 on C7 axial; hydrogen bond N11-H···O6 2.30 Å | 0.106 |
| 5 | C1-C2-C3-N4 -73°; C2-C3-N4-C5 -170°; C3-N4-C5-O6 -171°; N4-C5-C7-C8 84°; C1-C2-C13-C14 25°; C5 on C7 equatorial | 0.306 |

## CC#C/C=C(\c1ccc(C)cc1)C1CC1

| conformer | shape | relative energy (eV) |
| --- | --- | --- |
| 1 | C4-C5-C6-C7 40°; C4-C5-C13-C14 15° | 0.000 |
| 2 | C4-C5-C6-C7 -86°; C4-C5-C13-C14 -146° | 0.001 |
| 3 | C4-C5-C6-C7 -44°; C4-C5-C13-C14 32° | 0.034 |